Electron affinities of radicals (calculated, gas phase, 298.15 K, machine-learned potential, ±0.018 eV):

| radical | anion | electron affinity (eV) |
| --- | --- | --- |
| [CH2]S(=O)(=O)CBr | [CH2-]S(=O)(=O)CBr | 2.679 |
| CS(=O)(=O)[CH]Br | CS(=O)(=O)[CH-]Br | 2.484 |